**Geometry (calculated, isolated molecules, Å, at the energy minimum)**

C#CCC(=O)OCc1ccc(Cl)cc1, C11H9ClO2

23
C#CCC(=O)OCc1ccc(Cl)cc1 C11H9ClO2
H 0.89 2.30 -1.77
C 0.15 1.23 1.36
H -1.55 -5.82 0.57
H -1.21 2.22 2.70
H 2.44 0.55 -1.02
O 0.51 -1.88 0.90
Cl -2.16 4.48 1.28
C 0.44 -1.83 -0.29
H 2.20 -0.27 0.54
C 1.70 0.17 -0.32
H -1.13 -2.24 -1.63
H 0.36 -3.08 -2.01
H 0.38 0.43 2.04
O 1.02 -0.88 -1.05
C 0.43 2.28 -0.79
H -0.71 4.08 -1.12
C -0.74 2.23 1.73
C 0.75 1.25 0.10
C -0.79 -3.98 -0.49
C -0.30 -2.80 -1.19
C -0.46 3.28 -0.44
C -1.20 -4.96 0.07
C -1.04 3.24 0.83

Rotational constants (GHz): 1.343, 0.249, 0.231

O=S(=O)(c1ccncn1)[C@@H]1CC[C@@H]2CCCCC[C@H]21, C14H20N2O2S

39
O=S(=O)(c1ccncn1)[C@@H]1CC[C@@H]2CCCCC[C@H]21 C14H20N2O2S
C -0.52 -3.92 -1.96
C -0.71 1.09 1.85
H 1.78 1.37 2.91
H -0.85 0.25 2.53
N -2.75 -4.51 -2.56
H 1.60 2.96 3.62
H -1.33 0.83 -1.91
C -3.15 -3.54 -1.73
H -1.71 1.34 1.47
H -1.11 -5.48 -3.33
H -0.62 2.32 3.59
H 0.55 -4.05 -2.05
C 2.05 3.03 1.54
C 0.15 0.61 0.69
C 1.36 2.37 2.74
C -1.43 -4.69 -2.66
C -0.47 0.20 -1.68
H 3.08 3.27 1.81
S 0.02 -1.98 -0.09
C -0.64 -0.34 -0.26
H 0.00 2.54 -0.28
H -4.21 -3.38 -1.65
H -0.43 -0.58 -2.44
H 1.00 0.06 1.10
C 2.07 2.22 0.25
C 0.80 1.05 -1.60
C -0.16 2.31 2.60
H 1.67 0.39 -1.64
H -0.49 3.22 2.10
C -1.06 -2.97 -1.12
H 0.88 1.77 -2.42
N -2.36 -2.75 -1.00
O 1.32 -2.05 -0.69
H 2.73 1.35 0.38
H -1.68 -0.45 0.04
C 0.72 1.71 -0.23
H 2.52 2.83 -0.54
H 1.55 3.99 1.35
O -0.16 -2.41 1.26

Rotational constants (GHz): 0.905, 0.190, 0.184

O=S(=O)(c1ccncn1)[C@@H]1CC[C@H]2CCCCC[C@H]21, C14H20N2O2S

39
O=S(=O)(c1ccncn1)[C@@H]1CC[C@H]2CCCCC[C@H]21 C14H20N2O2S
H 1.53 -1.90 -0.16
C 1.06 3.67 -3.17
H -2.09 0.99 -0.48
C 0.06 -0.57 0.71
O 1.68 2.10 0.86
H 2.18 -0.49 0.65
C 1.42 -1.27 0.72
C -1.19 -1.45 0.41
H -1.01 -1.58 -1.74
H -1.98 -1.12 1.10
C 0.34 3.21 -1.09
H 0.82 0.37 -1.12
H 1.27 -3.91 3.01
C -0.53 -3.40 1.95
H -0.90 -4.41 2.15
H 1.39 -1.47 2.85
C 0.02 0.53 -0.40
H 2.76 -2.23 2.08
H -0.07 -0.09 1.68
H 1.63 3.37 -4.04
H -0.95 -2.76 2.73
C -0.35 4.40 -1.03
C -0.25 5.21 -2.15
H -0.93 4.67 -0.16
H -1.34 0.84 -2.08
H -0.75 6.17 -2.20
O -0.75 2.51 1.15
H -2.67 -1.31 -1.20
N 1.05 2.82 -2.15
C -1.35 0.44 -1.07
N 0.45 4.86 -3.23
S 0.35 2.11 0.32
C 1.68 -2.07 1.99
C -1.63 -1.06 -1.00
H -0.36 -3.34 -0.19
C 1.00 -3.43 2.06
H -2.00 -3.40 0.38
C -1.03 -2.95 0.58
H 1.39 -4.07 1.27

Rotational constants (GHz): 0.874, 0.188, 0.178

CC(=O)CCOCOCS, C6H12O3S

22
CC(=O)CCOCOCS C6H12O3S
C 1.82 -0.75 -0.10
O -0.38 -0.86 0.74
H 2.17 -0.97 0.91
C 0.45 -1.35 -0.31
C 2.93 1.52 0.35
H -1.37 1.09 -0.46
O -2.34 -0.73 -0.52
H 2.73 1.52 1.43
H 3.89 1.03 0.20
C -1.71 -1.26 0.62
H 0.49 -2.44 -0.26
C -2.37 0.68 -0.57
O 1.01 1.29 -1.04
H 0.05 -1.06 -1.28
H 2.53 -1.19 -0.79
H -1.79 -2.34 0.51
H 2.96 2.54 -0.01
H -4.56 1.05 0.23
C 1.83 0.75 -0.33
S -3.38 1.46 0.71
H -2.75 0.93 -1.55
H -2.21 -0.91 1.52

Rotational constants (GHz): 1.765, 0.593, 0.499